Conformers, calculated (gas phase, atoms numbered as in the SMILES, hydrogens last, machine-learned potential, ±0.004 eV)

**C#C[C@@H]1COC[C@@]1(CNc1ccsc1)/N=C\c1cnccn1**

conformer,shape,ΔE (eV)
1,C6-C7-C8-N9 -57°; C7-C8-N9-C10 116°; C8-N9-C10-C11 164°; C6-C7-N15-C16 -49°; N15-C16-C17-C18 162°,0.000
2,C6-C7-C8-N9 -62°; C7-C8-N9-C10 81°; C8-N9-C10-C11 37°; C6-C7-N15-C16 -52°; N15-C16-C17-C18 167°,0.057
3,C6-C7-C8-N9 -177°; C7-C8-N9-C10 -179°; C8-N9-C10-C11 166°; C6-C7-N15-C16 -61°; N15-C16-C17-C18 -178°,0.093
4,C6-C7-C8-N9 86°; C7-C8-N9-C10 164°; C8-N9-C10-C11 178°; C6-C7-N15-C16 -162°; N15-C16-C17-C18 134°,0.114

**C#C[C@@H]1COC[C@]1(CNc1ccsc1)/N=C/c1cnccn1**

conformer,shape,ΔE (eV)
1,C6-C7-C8-N9 56°; C7-C8-N9-C10 109°; C8-N9-C10-C11 161°; C6-C7-N15-C16 -20°; N15-C16-C17-C18 4°,0.000
2,C6-C7-C8-N9 -62°; C7-C8-N9-C10 -177°; C8-N9-C10-C11 168°; C6-C7-N15-C16 156°; N15-C16-C17-C18 -1°,0.019
3,C6-C7-C8-N9 177°; C7-C8-N9-C10 176°; C8-N9-C10-C11 -168°; C6-C7-N15-C16 -73°; N15-C16-C17-C18 -3°,0.024
4,C6-C7-C8-N9 -75°; C7-C8-N9-C10 67°; C8-N9-C10-C11 -143°; C6-C7-N15-C16 36°; N15-C16-C17-C18 7°,0.046
5,C6-C7-C8-N9 57°; C7-C8-N9-C10 109°; C8-N9-C10-C11 160°; C6-C7-N15-C16 59°; N15-C16-C17-C18 1°,0.071

**C#C[C@@H]1COC[C@]1(CNc1ccsc1)/N=C\c1cnccn1**

conformer,shape,ΔE (eV)
1,C6-C7-C8-N9 63°; C7-C8-N9-C10 179°; C8-N9-C10-C11 169°; C6-C7-N15-C16 -164°; N15-C16-C17-C18 161°; hydrogen bond N9-H···O5 2.11 Å,0.000
2,C6-C7-C8-N9 160°; C7-C8-N9-C10 164°; C8-N9-C10-C11 27°; C6-C7-N15-C16 -143°; N15-C16-C17-C18 142°; hydrogen bond N9-H···N22 2.04 Å,0.083
3,C6-C7-C8-N9 -66°; C7-C8-N9-C10 107°; C8-N9-C10-C11 161°; C6-C7-N15-C16 16°; N15-C16-C17-C18 63°,0.084
4,C6-C7-C8-N9 50°; C7-C8-N9-C10 176°; C8-N9-C10-C11 170°; C6-C7-N15-C16 63°; N15-C16-C17-C18 176°,0.100

**O=C(c1c[nH]cc1S(=O)(=O)Nc1ccccc1)c1[nH]nnc1F**

conformer,shape,ΔE (eV)
1,O1-C2-C3-C4 152°; C6-C7-S8-O9 -2°; C7-S8-N11-C12 56°; S8-N11-C12-C13 64°; O1-C2-C18-N19 -6°; hydrogen bond N11-H···O1 2.13 Å,0.000
2,O1-C2-C3-C4 -153°; C6-C7-S8-O9 5°; C7-S8-N11-C12 -170°; S8-N11-C12-C13 71°; O1-C2-C18-N19 7°; hydrogen bond N11-H···O1 2.01 Å,0.203
3,O1-C2-C3-C4 -152°; C6-C7-S8-O9 110°; C7-S8-N11-C12 45°; S8-N11-C12-C13 -139°; O1-C2-C18-N19 -146°; hydrogen bond N11-H···O1 2.29 Å,0.225

**C[C@@](CCN)([C@@H](B(O)O)C(N)=O)n1cc(N)nn1**

conformer,shape,ΔE (eV)
1,C1-C2-C3-C4 -45°; C2-C3-C4-N5 -54°; C3-C4-N5-H26 -55°; C1-C2-C6-B7 -50°; C2-C6-B7-O8 -80°; hydrogen bond O9-H···O12 1.81 Å,0.000
2,C1-C2-C3-C4 -59°; C2-C3-C4-N5 -172°; C3-C4-N5-H26 69°; C1-C2-C6-B7 -55°; C2-C6-B7-O8 -85°; hydrogen bond O9-H···O12 1.85 Å,0.136
3,C1-C2-C3-C4 -49°; C2-C3-C4-N5 -61°; C3-C4-N5-H26 64°; C1-C2-C6-B7 -61°; C2-C6-B7-O8 97°; hydrogen bond O8-H···O12 1.80 Å,0.183
4,C1-C2-C3-C4 62°; C2-C3-C4-N5 103°; C3-C4-N5-H26 -169°; C1-C2-C6-B7 47°; C2-C6-B7-O8 106°; hydrogen bond O8-H···O12 1.86 Å; hydrogen bond N11-H···N5 2.02 Å,0.199
5,C1-C2-C3-C4 58°; C2-C3-C4-N5 -85°; C3-C4-N5-H26 -63°; C1-C2-C6-B7 52°; C2-C6-B7-O8 -84°; hydrogen bond O9-H···O12 1.83 Å,0.393

**C[C@@](CCN)([C@H](B(O)O)C(N)=O)n1cc(N)nn1**

conformer,shape,ΔE (eV)
1,C1-C2-C3-C4 -79°; C2-C3-C4-N5 64°; C3-C4-N5-H26 67°; C1-C2-C6-B7 61°; C2-C6-B7-O8 -97°; hydrogen bond O9-H···N18 2.06 Å; hydrogen bond N11-H···O8 2.00 Å,0.000
2,C1-C2-C3-C4 -79°; C2-C3-C4-N5 65°; C3-C4-N5-H26 -180°; C1-C2-C6-B7 64°; C2-C6-B7-O8 85°; hydrogen bond O8-H···N18 2.10 Å; hydrogen bond N11-H···O9 1.99 Å,0.010
3,C1-C2-C3-C4 -72°; C2-C3-C4-N5 -96°; C3-C4-N5-H26 177°; C1-C2-C6-B7 55°; C2-C6-B7-O8 32°,0.145
4,C1-C2-C3-C4 -61°; C2-C3-C4-N5 86°; C3-C4-N5-H26 -176°; C1-C2-C6-B7 59°; C2-C6-B7-O8 78°; hydrogen bond N11-H···O9 2.03 Å,0.169
5,C1-C2-C3-C4 -72°; C2-C3-C4-N5 176°; C3-C4-N5-H26 -68°; C1-C2-C6-B7 170°; C2-C6-B7-O8 -125°,0.201